## Conformers (computed, gas phase, atoms numbered as in the SMILES, hydrogens last, machine-learned potential, ±0.4 kJ/mol)

### COC/C=C/C=C/C=C/c1ccc(Cl)cc1

conformer: shape | relative energy (kJ/mol)
1: C1-O2-C3-C4 69°; O2-C3-C4-C5 -123°; C4-C5-C6-C7 180°; C6-C7-C8-C9 -180°; C8-C9-C10-C11 -5° | 0.00
2: C1-O2-C3-C4 178°; O2-C3-C4-C5 126°; C4-C5-C6-C7 -179°; C6-C7-C8-C9 -179°; C8-C9-C10-C11 -176° | 1.40
3: C1-O2-C3-C4 73°; O2-C3-C4-C5 114°; C4-C5-C6-C7 -179°; C6-C7-C8-C9 -179°; C8-C9-C10-C11 -175° | 6.22
4: C1-O2-C3-C4 -70°; O2-C3-C4-C5 121°; C4-C5-C6-C7 27°; C6-C7-C8-C9 -179°; C8-C9-C10-C11 -170° | 13.33
5: C1-O2-C3-C4 180°; O2-C3-C4-C5 1°; C4-C5-C6-C7 28°; C6-C7-C8-C9 -180°; C8-C9-C10-C11 -176° | 13.34

### COC/C=C/C=C\C=C/c1ccc(Cl)cc1

1: C1-O2-C3-C4 -69°; O2-C3-C4-C5 123°; C4-C5-C6-C7 -179°; C6-C7-C8-C9 -171°; C8-C9-C10-C11 -145° | 0.00
2: C1-O2-C3-C4 -69°; O2-C3-C4-C5 124°; C4-C5-C6-C7 -179°; C6-C7-C8-C9 -174°; C8-C9-C10-C11 41° | 0.09
3: C1-O2-C3-C4 -178°; O2-C3-C4-C5 -125°; C4-C5-C6-C7 -178°; C6-C7-C8-C9 -173°; C8-C9-C10-C11 -144° | 1.43
4: C1-O2-C3-C4 81°; O2-C3-C4-C5 11°; C4-C5-C6-C7 -180°; C6-C7-C8-C9 -173°; C8-C9-C10-C11 38° | 1.85
5: C1-O2-C3-C4 -81°; O2-C3-C4-C5 -9°; C4-C5-C6-C7 -177°; C6-C7-C8-C9 53°; C8-C9-C10-C11 22° | 6.59

### COC/C=C/C=C\C=C\c1ccc(Cl)cc1

1: C1-O2-C3-C4 -179°; O2-C3-C4-C5 -1°; C4-C5-C6-C7 180°; C6-C7-C8-C9 -179°; C8-C9-C10-C11 -176° | 0.00
2: C1-O2-C3-C4 70°; O2-C3-C4-C5 -122°; C4-C5-C6-C7 180°; C6-C7-C8-C9 -180°; C8-C9-C10-C11 -177° | 1.09
3: C1-O2-C3-C4 177°; O2-C3-C4-C5 125°; C4-C5-C6-C7 -180°; C6-C7-C8-C9 -180°; C8-C9-C10-C11 172° | 2.51
4: C1-O2-C3-C4 -81°; O2-C3-C4-C5 -10°; C4-C5-C6-C7 180°; C6-C7-C8-C9 179°; C8-C9-C10-C11 -7° | 2.69

### COC/C=C/C=C/C=C/c1ccccc1

1: C1-O2-C3-C4 -70°; O2-C3-C4-C5 121°; C4-C5-C6-C7 179°; C6-C7-C8-C9 -179°; C8-C9-C10-C11 4° | 0.00
2: C1-O2-C3-C4 179°; O2-C3-C4-C5 0°; C4-C5-C6-C7 179°; C6-C7-C8-C9 179°; C8-C9-C10-C11 177° | 0.59
3: C1-O2-C3-C4 177°; O2-C3-C4-C5 123°; C4-C5-C6-C7 179°; C6-C7-C8-C9 -180°; C8-C9-C10-C11 1° | 1.56
4: C1-O2-C3-C4 -80°; O2-C3-C4-C5 -11°; C4-C5-C6-C7 -179°; C6-C7-C8-C9 -178°; C8-C9-C10-C11 14° | 3.17
5: C1-O2-C3-C4 -72°; O2-C3-C4-C5 -113°; C4-C5-C6-C7 180°; C6-C7-C8-C9 180°; C8-C9-C10-C11 177° | 6.28